## Calculated isomers (isolated molecules, 298.15 K)

### C17H23NO (±0.3 kcal/mol)

| isomer | ΔH relative to the lowest isomer listed (kcal/mol) |
| --- | --- |
| C=C[C@@]1(C#N)C[C@@H]2[C@H](CCC[C@@H]2C#CC(C)C)CO1 | 0.0 |
| C=C[C@@]1(C#N)C[C@@H]2[C@H](CCC[C@H]2C#CC(C)C)CO1 | 0.0 |
| C=C[C@@]1(C#N)C[C@@H]2[C@@H](CCC[C@@H]2C#CC(C)C)CO1 | 2.5 |
| C=C[C@@]1(C#N)C[C@@H]2[C@@H](CCC[C@H]2C#CC(C)C)CO1 | 8.3 |

### C10H9N3O2S (±0.7 kcal/mol)

| isomer | ΔH relative to the lowest isomer listed (kcal/mol) |
| --- | --- |
| COC(=O)NC(=S)Nc1ccc(C#N)cc1 | 0.0 |
| CC(=O)ONC(=S)Nc1ccc(C#N)cc1 | 42.0 |
| CC#CNC(=S)Nc1ccc([N+](=O)[O-])cc1 | 110.9 |
| C#CCNC(=S)Nc1ccc([N+](=O)[O-])cc1 | 113.0 |

### C5H6BN (±0.3 kcal/mol)

| isomer | ΔH relative to the lowest isomer listed (kcal/mol) |
| --- | --- |
| CC#CCBC#N | 0.0 |
| C#CBCCC#N | 0.3 |
| C#CCBCC#N | 5.5 |

### C13H25NO (±0.2 kcal/mol)

| isomer | ΔH relative to the lowest isomer listed (kcal/mol) |
| --- | --- |
| CC(C)NC[C@@H]1C[C@@H]2CCCC[C@H]2[C@@H]1O | 0.0 |
| CC(C)NC[C@@H]1C[C@@H]2CCCC[C@@H]2[C@H]1O | 0.2 |
| CC(C)NC[C@@H]1C[C@@H]2CCCC[C@@H]2[C@@H]1O | 1.8 |
| CC(C)NC[C@@H]1C[C@@H]2CCCC[C@H]2[C@H]1O | 2.8 |

### C11H21BrN2O2 (±0.3 kcal/mol)

| isomer | ΔH relative to the lowest isomer listed (kcal/mol) |
| --- | --- |
| CCO[C@@H]1[C@H](N)C[C@@H](Br)CC[C@]2(O)[C@H]1[N@@]2C | 0.0 |
| CCO[C@@H]1[C@H](N)C[C@H](Br)CC[C@]2(O)[C@H]1[N@@]2C | 0.6 |
| CCO[C@@H]1[C@@H]2[N@@](C)[C@]2(O)CC[C@@H](Br)C[C@@H]1N | 1.3 |
| CCO[C@H]1[C@@H]2[N@@](C)[C@@]2(O)CC[C@@H](Br)C[C@@H]1N | 3.1 |

### C10H19NO (±0.2 kcal/mol)

| isomer | ΔH relative to the lowest isomer listed (kcal/mol) |
| --- | --- |
| CC(=O)C[C@@H]1CC[C@H](N(C)C)C1 | 0.0 |
| CC(=O)C[C@@H]1CC[C@@H](N(C)C)C1 | 0.2 |